Calculated reaction energies (isolated molecules, 298.15 K, ±2 to 5 kJ/mol):

reaction,type,reaction enthalpy (kJ/mol),Gibbs energy of reaction (kJ/mol)
COC(=N)Cc1ccco1 + ClCl → COC(=N)C(Cl)c1ccco1 + Cl,chlorination of a saturated carbon,-106.1,-103.4
COC(=N)Cc1ccco1 + O[N+](=O)[O-] → COC(=N)Cc1cc([N+](=O)[O-])co1 + O,nitration of the aromatic ring with nitric acid,-112.1,-105.7
CC(=O)C=C(O)c1ccccc1 + Cl → CC(=O)CC(O)(Cl)c1ccccc1,addition of hydrogen chloride to the C=C bond,-7.1,39.4
CC(=O)C=C(O)c1ccccc1 + O → CC(=O)CC(O)(O)c1ccccc1,addition of water to the C=C bond,-13.7,34.6
C=CCC(=N)[Si](C)(C)C + Cl → CC(Cl)CC(=N)[Si](C)(C)C,addition of hydrogen chloride to the C=C bond,-76.2,-28.7
C=CCC(=N)[Si](C)(C)C + [H][H] → C=CCC(N)[Si](C)(C)C,hydrogenation of the C=N bond,-92.8,-55.4
NC(=O)Nc1cccs1 + O → N + O=C(O)Nc1cccs1,hydrolysis of the C(=O)-N bond,-1.0,0.8
NC(=O)Nc1cccs1 + O[N+](=O)[O-] → NC(=O)Nc1cc([N+](=O)[O-])cs1 + O,nitration of the aromatic ring with nitric acid,-123.7,-116.6
CC(C)n1cnnc1CCC(C=O)c1cc(OCBr)nnn1 + O → CC(C)n1cnnc1CCC(c1cc(OCBr)nnn1)C(O)O,hydration of the carbonyl group,-35.8,12.3
CC(C)n1cnnc1CCC(C=O)c1cc(OCBr)nnn1 + C#N → CC(C)n1cnnc1CCC(c1cc(OCBr)nnn1)C(O)C#N,addition of hydrogen cyanide to the carbonyl group,-59.5,-8.4
c1ccc(CC2COCO2)cc1 + ClCl → Clc1ccc(CC2COCO2)cc1 + Cl,chlorination of the aromatic ring,-122.8,-120.4
c1ccc(CC2COCO2)cc1 + O[N+](=O)[O-] → O=[N+]([O-])c1ccc(CC2COCO2)cc1 + O,nitration of the aromatic ring with nitric acid,-128.1,-120.3
NCC1CCCOC1Br → NCC1=COCCC1 + Br,loss of hydrogen bromide,69.4,21.0
NCC1CCCOC1Br + Cl → NCC1CCCOC1Cl + Br,exchange of bromine for chlorine,10.8,10.4
O=C(C=CCO)c1ccco1 + O → OCC=CC(O)(O)c1ccco1,hydration of the carbonyl group,4.6,52.6
O=C(C=CCO)c1ccco1 + C → CC=CC(=O)c1ccco1 + CO,exchange of groups with methane,18.3,9.4